Computed geometry and vibrations of O=C(Nc1cnncc1NO)c1nnsn1, C6H5N7O2S (isolated molecules, Å, at the energy minimum):

21
O=C(Nc1cnncc1NO)c1nnsn1
O 0.397 -0.517 -1.855
C -0.510 -0.864 -1.124
N -0.594 -0.610 0.205
C 0.394 0.018 0.990
C 0.670 -0.516 2.248
N 1.523 -0.001 3.120
N 2.186 1.105 2.779
C 1.970 1.665 1.598
C 1.065 1.183 0.638
N 0.778 1.869 -0.536
O 1.716 2.899 -0.792
C -1.681 -1.647 -1.638
N -2.636 -2.110 -0.777
N -3.556 -2.771 -1.402
S -3.190 -2.782 -3.014
N -1.829 -1.928 -2.916
H -1.356 -1.060 0.691
H 0.163 -1.419 2.569
H 2.537 2.559 1.393
H 0.783 1.240 -1.337
H 1.170 3.687 -0.839

Harmonic vibrations (cm^-1): 38, 44, 73, 110, 135, 162, 176, 239, 252, 276, 307, 330, 335, 459, 482, 524, 544, 565, 590, 621, 638, 655, 664, 757, 780, 800, 805, 862, 882, 896, 921, 946, 953, 1013, 1044, 1071, 1197, 1207, 1223, 1255, 1306, 1315, 1328, 1372, 1410, 1478, 1492, 1505, 1576, 1608, 1635, 1761, 3169, 3236, 3424, 3570, 3820
Zero-point energy: 357.9 kJ/mol
Entropy at 298.15 K (vibrations below 60 cm^-1 counted as 60): 484.1 J/(mol K)
Rotational constants (GHz): 1.167, 0.238, 0.204